**Electron affinities of radicals (computed, gas phase, 298.15 K, machine-learned potential, ±1.9 kJ/mol)**

radical	anion	electron affinity (kJ/mol)
OCC1CC[N]CC1	OCC1CC[N-]CC1	95
CSN1CC[C](C#N)C1	CSN1CC[C-](C#N)C1	150
COC=CC[O]	COC=CC[O-]	181
[O]CC1CCNCC1	[O-]CC1CCNCC1	188
CC(C)(CCN)C([O])=O	CC(C)(CCN)C(=O)[O-]	334